Calculated conformers (isolated molecules, atoms numbered as in the SMILES, hydrogens last, ±0.004 eV)

CSC[C@@H](C)CN(C)C:

conformer: shape, energy above the lowest (eV)
- 1: C1-S2-C3-C4 74°; S2-C3-C4-C5 69°; C3-C4-C6-N7 57°; C4-C6-N7-C8 -171°, 0.000
- 2: C1-S2-C3-C4 -103°; S2-C3-C4-C5 -62°; C3-C4-C6-N7 54°; C4-C6-N7-C8 -174°, 0.003
- 3: C1-S2-C3-C4 175°; S2-C3-C4-C5 66°; C3-C4-C6-N7 55°; C4-C6-N7-C8 -171°, 0.018
- 4: C1-S2-C3-C4 -170°; S2-C3-C4-C5 -60°; C3-C4-C6-N7 54°; C4-C6-N7-C8 -165°, 0.031
- 5: C1-S2-C3-C4 67°; S2-C3-C4-C5 62°; C3-C4-C6-N7 179°; C4-C6-N7-C8 171°, 0.032

CC#CC/C(=N/C)C(F)F:

- 1: C3-C4-C5-N6 125°; C4-C5-C8-F9 124°, 0.000
- 2: C3-C4-C5-N6 -124°; C4-C5-C8-F9 -125°, 0.001
- 3: C3-C4-C5-N6 -121°; C4-C5-C8-F9 113°, 0.001